Computed isomers of C9H9F3O (gas phase, 298.15 K, ±0.2 kcal/mol):

{"isomer": "C=C/C=C(\\C(=C)C)C(=O)C(F)(F)F", "delta_h_relative_to_the_lowest_isomer_listed_kcal_per_mol": 0.0}
{"isomer": "C=C/C=C(/C(=C)C)C(=O)C(F)(F)F", "delta_h_relative_to_the_lowest_isomer_listed_kcal_per_mol": 2.0}